Electron affinities of radicals, computed (isolated molecules, 298.15 K, machine-learned potential, ±2 kJ/mol)

| radical | anion | electron affinity (kJ/mol) |
| --- | --- | --- |
| CC(=O)OC(F)C[CH]C(=O)O | CC(=O)OC(F)C[CH-]C(=O)O | 202.3 |
| NS(=O)(=O)[CH]Br | NS(=O)(=O)[CH-]Br | 238.2 |
| [CH2]C(=O)OC(F)CCC(=O)O | [CH2-]C(=O)OC(F)CCC(=O)O | 251.3 |
| COc1ccc2ccc([S])cc2n1 | COc1ccc2ccc([S-])cc2n1 | 251.5 |
| C=CC1=C[N]c2cc(Br)ccc21 | C=Cc1c[n-]c2cc(Br)ccc12 | 261.6 |
| [NH]S(=O)(=O)CBr | [NH-]S(=O)(=O)CBr | 353.2 |
| CC(=O)OC(F)CCC([O])=O | CC(=O)OC(F)CCC(=O)[O-] | 363.7 |